# Calculated geometry of NC[C@H]1CC[C@@H]2CC[C@H](C(F)(F)F)C[C@@H]2C1, C12H20F3N (isolated molecules, Å, at the energy minimum)

36
NC[C@H]1CC[C@@H]2CC[C@H](C(F)(F)F)C[C@@H]2C1
N 0.5887 -2.5413 -3.2541
C -0.0413 -1.2254 -3.3569
C 0.0389 -0.4739 -2.0365
C -0.4943 0.9465 -2.1764
C -0.3653 1.6968 -0.8587
C -1.0670 1.0035 0.3116
C -0.7379 1.7507 1.6206
C -0.6167 0.8174 2.8204
C 0.4775 -0.2482 2.6143
C 1.7875 0.1853 3.2208
F 2.7562 -0.7158 3.0022
F 1.6974 0.3433 4.5493
F 2.2247 1.3532 2.7225
C 0.6602 -0.6068 1.1302
C -0.6827 -0.4835 0.4156
C -0.7353 -1.1904 -0.9372
H 0.4308 -3.0753 -4.0976
H 1.5912 -2.4374 -3.1641
H -1.0935 -1.3767 -3.6102
H 0.3916 -0.5991 -4.1466
H 1.0972 -0.4149 -1.7485
H 0.0426 1.4797 -2.9642
H -1.5458 0.9010 -2.4812
H 0.6983 1.7979 -0.6197
H -0.7531 2.7139 -0.9516
H -2.1461 1.0480 0.1313
H 0.2067 2.2844 1.4983
H -1.4944 2.5101 1.8203
H -0.4147 1.3873 3.7273
H -1.5674 0.3094 2.9838
H 0.2027 -1.1486 3.1664
H 1.0615 -1.6159 1.0384
H 1.3900 0.0658 0.6742
H -1.4254 -0.9766 1.0521
H -0.3805 -2.2167 -0.8385
H -1.7824 -1.2482 -1.2574

Rotational constants (GHz): 0.947, 0.284, 0.250